Bond strengths of NC(=O)c1c[nH]c([N+](=O)[O-])n1, computed (gas phase, 298.15 K, some bonds left out, ±2 kJ/mol)

| bond | radicals formed | bond dissociation enthalpy (kJ/mol) |
| --- | --- | --- |
| C-N | [NH2] (amino radical) + O=[C]c1c[nH]c([N+](=O)[O-])n1 | 438.2 |
| C-C | N[C]=O + O=[N+]([O-])c1n[c]c[nH]1 | 461.9 |
| C-H | NC(=O)c1[c][nH]c([N+](=O)[O-])n1 + [H] (hydrogen atom) | 514.0 |
| N-H | NC(=O)C1=C[N]C([N+](=O)[O-])=N1 + [H] (hydrogen atom) | 429.4 |
| C-N | NC(=O)c1c[nH][c]n1 + O=[N+][O-] | 305.5 |